**Calculated proton affinities (isolated molecules, 298.15 K, ±0.5 kcal/mol)**

**CC=CC(=O)CC1CC1**

{"ion_formed": "CC=CC(=[OH+])CC1CC1", "atom": "O", "proton_affinity_kcal_per_mol": 212.9}

**CC=CC(=O)CC=O**

{"ion_formed": "CC=CC(=[OH+])CC=O", "atom": "O", "proton_affinity_kcal_per_mol": 209.8}

**CC=CC(=O)CCN**

{"ion_formed": "CC=CC(=O)CC[NH3+]", "atom": "N", "proton_affinity_kcal_per_mol": 228.9}

**CC=CC(=O)CF**

{"ion_formed": "CC=CC(=[OH+])CF", "atom": "O", "proton_affinity_kcal_per_mol": 201.8}